# Electron affinities of radicals, computed (isolated molecules, 298.15 K, from a machine-learned potential, ±2 kJ/mol)

radical,anion,electron affinity (kJ/mol)
[NH]CN1CCN(C(N)=O)CC1,[NH-]CN1CCN(C(N)=O)CC1,126
[NH]CN1CCN(Br)CC1,[NH-]CN1CCN(Br)CC1,130
[NH]CN1CCN(C(F)(F)F)CC1,[NH-]CN1CCN(C(F)(F)F)CC1,132
NC(=O)N1CCN([S])CC1,NC(=O)N1CCN([S-])CC1,156
NC(=O)N1CCN(C[O])CC1,NC(=O)N1CCN(C[O-])CC1,230
[NH]C(=O)N1CCN(CN)CC1,[NH-]C(=O)N1CCN(CN)CC1,254
[NH]C(=O)N1CCN(C2CC2)CC1,[NH-]C(=O)N1CCN(C2CC2)CC1,259
[NH]C(=O)N1CCN(Cc2ccccc2)CC1,[NH-]C(=O)N1CCN(Cc2ccccc2)CC1,263
[NH]C(=O)N1CCN(CO)CC1,[NH-]C(=O)N1CCN(CO)CC1,267
[NH]C(=O)N1CCN(S)CC1,[NH-]C(=O)N1CCN(S)CC1,275
[NH]C(=O)N1CCN(C=O)CC1,[NH-]C(=O)N1CCN(C=O)CC1,293